**Computed proton affinities (gas phase, 298.15 K, machine-learned potential, ±0.02 eV)**

C=C(C)CC(=O)CCCO

| ion formed | atom | proton affinity (eV) |
| --- | --- | --- |
| C=C(C)CC(=[OH+])CCCO | O | 9.379 |

C=C(C)CC(=O)COC(F)(F)F

| ion formed | atom | proton affinity (eV) |
| --- | --- | --- |
| C=C(C)CC(=[OH+])COC(F)(F)F | O | 8.404 |

C=CCC(=O)CC#N

| ion formed | atom | proton affinity (eV) |
| --- | --- | --- |
| C=CCC(=O)CC#[NH+] | N | 8.209 |
| C=CCC(=[OH+])CC#N | O | 8.144 |

C=CCC(=O)CC(=O)OC

| ion formed | atom | proton affinity (eV) |
| --- | --- | --- |
| C=CCC(=O)CC(=[OH+])OC | O | 9.117 |
| C=CCC(=[OH+])CC(=O)OC | O | 9.080 |

C=CCC(=O)CC1CC1

| ion formed | atom | proton affinity (eV) |
| --- | --- | --- |
| C=CCC(=[OH+])CC1CC1 | O | 8.885 |